Computed conformers (gas phase, atoms numbered as in the SMILES, hydrogens last, ±0.4 kJ/mol)

C=C[C@@H](OC(=O)CC1CCC1)C(C)C

| conformer | shape | ΔE (kJ/mol) |
| --- | --- | --- |
| 1 | C1-C2-C3-O4 133°; C2-C3-O4-C5 -153°; C3-O4-C5-O6 2°; O4-C5-C7-C8 98°; C5-C7-C8-C9 -174° | 0.0 |
| 2 | C1-C2-C3-O4 130°; C2-C3-O4-C5 -155°; C3-O4-C5-O6 4°; O4-C5-C7-C8 67°; C5-C7-C8-C9 164° | 0.1 |
| 3 | C1-C2-C3-O4 121°; C2-C3-O4-C5 -128°; C3-O4-C5-O6 -2°; O4-C5-C7-C8 -179°; C5-C7-C8-C9 174° | 0.8 |
| 4 | C1-C2-C3-O4 -3°; C2-C3-O4-C5 -152°; C3-O4-C5-O6 1°; O4-C5-C7-C8 -175°; C5-C7-C8-C9 69° | 1.4 |
| 5 | C1-C2-C3-O4 -5°; C2-C3-O4-C5 -121°; C3-O4-C5-O6 -1°; O4-C5-C7-C8 169°; C5-C7-C8-C9 -70° | 2.5 |

O=C(CCc1ccccc1)/N=C/CCl

| conformer | shape | ΔE (kJ/mol) |
| --- | --- | --- |
| 1 | O1-C2-C3-C4 60°; C2-C3-C4-C5 57°; C3-C4-C5-C6 -105°; O1-C2-N11-C12 -77°; N11-C12-C13-Cl14 123° | 0.0 |
| 2 | O1-C2-C3-C4 131°; C2-C3-C4-C5 -56°; C3-C4-C5-C6 119°; O1-C2-N11-C12 -54°; N11-C12-C13-Cl14 125° | 2.8 |

COc1nncc(/N=C(/C)n2ncnc2O[C@@H](C)C=O)n1

| conformer | shape | ΔE (kJ/mol) |
| --- | --- | --- |
| 1 | C1-O2-C3-N4 -6°; C6-C7-N8-C9 131°; N8-C9-N11-N12 150°; N14-C15-O16-C17 -2°; C15-O16-C17-C18 169° | 0.0 |
| 2 | C1-O2-C3-N4 -2°; C6-C7-N8-C9 62°; N8-C9-N11-N12 -155°; N14-C15-O16-C17 6°; C15-O16-C17-C18 73° | 6.7 |
| 3 | C1-O2-C3-N4 1°; C6-C7-N8-C9 138°; N8-C9-N11-N12 148°; N14-C15-O16-C17 9°; C15-O16-C17-C18 81° | 7.2 |
| 4 | C1-O2-C3-N4 0°; C6-C7-N8-C9 -123°; N8-C9-N11-N12 30°; N14-C15-O16-C17 1°; C15-O16-C17-C18 171° | 11.4 |
| 5 | C1-O2-C3-N4 0°; C6-C7-N8-C9 121°; N8-C9-N11-N12 -27°; N14-C15-O16-C17 5°; C15-O16-C17-C18 172° | 12.0 |

COc1nncc(/N=C(\C)n2ncnc2O[C@@H](C)C=O)n1

| conformer | shape | ΔE (kJ/mol) |
| --- | --- | --- |
| 1 | C1-O2-C3-N4 0°; C6-C7-N8-C9 129°; N8-C9-N11-N12 -180°; N14-C15-O16-C17 -10°; C15-O16-C17-C18 169° | 0.0 |
| 2 | C1-O2-C3-N4 1°; C6-C7-N8-C9 131°; N8-C9-N11-N12 174°; N14-C15-O16-C17 3°; C15-O16-C17-C18 81° | 1.3 |
| 3 | C1-O2-C3-N4 -1°; C6-C7-N8-C9 -130°; N8-C9-N11-N12 -179°; N14-C15-O16-C17 1°; C15-O16-C17-C18 80° | 1.3 |
| 4 | C1-O2-C3-N4 179°; C6-C7-N8-C9 125°; N8-C9-N11-N12 172°; N14-C15-O16-C17 4°; C15-O16-C17-C18 169° | 6.3 |
| 5 | C1-O2-C3-N4 1°; C6-C7-N8-C9 132°; N8-C9-N11-N12 -174°; N14-C15-O16-C17 1°; C15-O16-C17-C18 83° | 7.9 |

Nc1ccc(NC(=O)[C@@H]2C[C@@H](CO)C[C@@H]2S)s1

| conformer | shape | ΔE (kJ/mol) |
| --- | --- | --- |
| 1 | H18-N1-C2-C3 -13°; C4-C5-N6-C7 -178°; C5-N6-C7-O8 -1°; N6-C7-C9-C10 -26°; C10-C11-C12-O13 56° | 0.0 |
| 2 | H18-N1-C2-C3 132°; C4-C5-N6-C7 172°; C5-N6-C7-O8 7°; N6-C7-C9-C10 -157°; C10-C11-C12-O13 -56° | 0.0 |
| 3 | H18-N1-C2-C3 -13°; C4-C5-N6-C7 -177°; C5-N6-C7-O8 -2°; N6-C7-C9-C10 -19°; C10-C11-C12-O13 -65° | 2.5 |
| 4 | H18-N1-C2-C3 -10°; C4-C5-N6-C7 -180°; C5-N6-C7-O8 1°; N6-C7-C9-C10 -176°; C10-C11-C12-O13 58° | 6.4 |
| 5 | H18-N1-C2-C3 -125°; C4-C5-N6-C7 2°; C5-N6-C7-O8 2°; N6-C7-C9-C10 -27°; C10-C11-C12-O13 -62° | 8.0 |

Nc1ccc(NC(=O)[C@@H]2C[C@@H](CO)C[C@H]2S)s1

| conformer | shape | ΔE (kJ/mol) |
| --- | --- | --- |
| 1 | H18-N1-C2-C3 -134°; C4-C5-N6-C7 179°; C5-N6-C7-O8 2°; N6-C7-C9-C10 -175°; C10-C11-C12-O13 62° | 0.0 |
| 2 | H18-N1-C2-C3 -134°; C4-C5-N6-C7 179°; C5-N6-C7-O8 2°; N6-C7-C9-C10 -178°; C10-C11-C12-O13 -180° | 0.5 |
| 3 | H18-N1-C2-C3 -133°; C4-C5-N6-C7 179°; C5-N6-C7-O8 2°; N6-C7-C9-C10 -177°; C10-C11-C12-O13 62° | 2.1 |
| 4 | H18-N1-C2-C3 -132°; C4-C5-N6-C7 -179°; C5-N6-C7-O8 3°; N6-C7-C9-C10 -179°; C10-C11-C12-O13 62° | 4.6 |
| 5 | H18-N1-C2-C3 135°; C4-C5-N6-C7 177°; C5-N6-C7-O8 5°; N6-C7-C9-C10 -166°; C10-C11-C12-O13 62° | 5.0 |